# Isomers, computed (isolated molecules, 298.15 K)

## C5H12Si (±0.007 eV)

isomer,enthalpy above the lowest of these (eV)
CC/C=C/C[SiH3],0.000
CC/C=C\C[SiH3],0.028

## C9H16OSi (±0.009 eV)

isomer,enthalpy above the lowest of these (eV)
CC(=O)C[C@@H]1CCC=C[C@@H]1[SiH3],0.000
CC(=O)C[C@@H]1CCC=C[C@H]1[SiH3],0.001

## C12H21NO (±0.01 eV)

isomer,enthalpy above the lowest of these (eV)
C=C[C@@H](CC(C)=O)N/C=C/C(C)(C)C,0.000
C=C[C@@H](CC(C)=O)N/C=C\C(C)(C)C,0.063

## C15H27N3O4S2 (±0.015 eV)

isomer,enthalpy above the lowest of these (eV)
C[C@@H]1C[C@@H]2NCS[C@@H]2[C@H](C(=O)N[C@@H]2CCCCCO2)[C@H]1S(N)(=O)=O,0.000
C[C@@H]1C[C@@H]2NCS[C@@H]2[C@H](C(=O)N[C@H]2CCCCCO2)[C@H]1S(N)(=O)=O,0.135
C[C@@H]1C[C@@H]2NCS[C@H]2[C@@H](C(=O)N[C@@H]2CCCCCO2)[C@@H]1S(N)(=O)=O,0.224
C[C@@H]1C[C@@H]2NCS[C@@H]2[C@@H](C(=O)N[C@@H]2CCCCCO2)[C@@H]1S(N)(=O)=O,0.338

## C7H10ClN5S (±0.01 eV)

isomer,enthalpy above the lowest of these (eV)
NN[C@@H]1CC[C@H]2Nc3nnsc3[C@@]12Cl,0.000
NN[C@@H]1CC[C@@H]2Nc3nnsc3[C@@]21Cl,0.065
NN[C@@H]1CC[C@@H]2Nc3nnsc3[C@]21Cl,0.507
NN[C@@H]1CC[C@H]2Nc3nnsc3[C@]12Cl,0.627

## C7H13NO3 (±0.009 eV)

isomer,enthalpy above the lowest of these (eV)
C[C@@H]1CCCOC[C@H]1[N+](=O)[O-],0.000
C[C@@H]1CCCOC[C@@H]1[N+](=O)[O-],0.046

## C13H29N3OSi (±0.03 eV)

isomer,enthalpy above the lowest of these (eV)
CC(C)(C1CCCCC1)[Si@@](C)(CNN)CC(N)=O,0.000
C[Si](C)(CCN)[C@@H]1CCC[C@@H]2[C@@H](CN)[C@@H](NO)[C@@H]21,1.907

## C12H18BrNO3 (±0.012 eV)

isomer,enthalpy above the lowest of these (eV)
C=C[C@@H]1CO[C@@H]([C@@H](C)[C@@H]2C[C@H]2Br)[C@@H]([N+](=O)[O-])C1,0.000
C=C[C@@H]1CO[C@@H]([C@H](C)[C@@H]2C[C@H]2Br)[C@@H]([N+](=O)[O-])C1,0.025
C=C[C@@H]1CO[C@@H]([C@@H](C)[C@H]2C[C@H]2Br)[C@@H]([N+](=O)[O-])C1,0.082
C=C[C@@H]1CO[C@@H]([C@@H](C)[C@@H]2C[C@@H]2Br)[C@@H]([N+](=O)[O-])C1,0.083